Computed proton affinities of COc1cc([N+](=O)[O-])ccn1 (isolated molecules, 298.15 K, ±2 kJ/mol):

| ion formed | atom | proton affinity (kJ/mol) |
| --- | --- | --- |
| COc1cc([N+](=O)[O-])cc[nH+]1 | N | 884 |
| C[OH+]c1cc([N+](=O)[O-])ccn1 | O | 736 |